# Conformers of CS[C@H](CO)[C@@H]1C[C@H](Cl)C[C@H]1CN (calculated, isolated molecules, atoms numbered as in the SMILES, hydrogens last, from a machine-learned potential, ±0.4 kJ/mol)

conformer,shape,ΔE (kJ/mol)
1,C1-S2-C3-C4 -72°; S2-C3-C4-O5 -60°; C3-C4-O5-H20 51°; S2-C3-C6-C7 -65°; C10-C11-C12-N13 -63°,0.00
2,C1-S2-C3-C4 -69°; S2-C3-C4-O5 -60°; C3-C4-O5-H20 49°; S2-C3-C6-C7 -61°; C10-C11-C12-N13 54°,0.63
3,C1-S2-C3-C4 71°; S2-C3-C4-O5 54°; C3-C4-O5-H20 -45°; S2-C3-C6-C7 -52°; C10-C11-C12-N13 56°,1.48
4,C1-S2-C3-C4 -113°; S2-C3-C4-O5 58°; C3-C4-O5-H20 -59°; S2-C3-C6-C7 58°; C10-C11-C12-N13 54°,6.00
5,C1-S2-C3-C4 -83°; S2-C3-C4-O5 177°; C3-C4-O5-H20 -52°; S2-C3-C6-C7 55°; C10-C11-C12-N13 179°,7.01